Conformers, calculated (gas phase, atoms numbered as in the SMILES, hydrogens last, ±0.004 eV)

CC(=O)c1cc(F)cc(S(N)(=O)=O)c1

conformer	shape	relative energy (eV)
1	C1-C2-C4-C5 177°; C8-C9-S10-N11 86°; C9-S10-N11-H20 -117°	0.000
2	C1-C2-C4-C5 175°; C8-C9-S10-N11 86°; C9-S10-N11-H20 -68°	0.009
3	C1-C2-C4-C5 3°; C8-C9-S10-N11 100°; C9-S10-N11-H20 115°	0.032

C=C(C)C[C@@H](C)OC(=O)CCF

conformer	shape	relative energy (eV)
1	C1-C2-C4-C5 111°; C2-C4-C5-C6 178°; C4-C5-O7-C8 102°; C5-O7-C8-O9 4°; O7-C8-C10-C11 90°	0.000
2	C1-C2-C4-C5 125°; C2-C4-C5-C6 -177°; C4-C5-O7-C8 151°; C5-O7-C8-O9 1°; O7-C8-C10-C11 148°	0.003
3	C1-C2-C4-C5 115°; C2-C4-C5-C6 177°; C4-C5-O7-C8 150°; C5-O7-C8-O9 0°; O7-C8-C10-C11 179°	0.009
4	C1-C2-C4-C5 -5°; C2-C4-C5-C6 172°; C4-C5-O7-C8 152°; C5-O7-C8-O9 0°; O7-C8-C10-C11 -140°	0.023
5	C1-C2-C4-C5 -3°; C2-C4-C5-C6 172°; C4-C5-O7-C8 151°; C5-O7-C8-O9 0°; O7-C8-C10-C11 144°	0.027

CC(=O)[C@@]1(O)S[C@]1(OCC#Cc1ncno1)S(=O)(=O)NCNO

conformer	shape	relative energy (eV)
1	C1-C2-C4-O5 23°; C2-C4-O5-H27 -170°; S6-C7-O8-C9 -43°; C7-O8-C9-C10 -171°; S6-C7-S17-O18 75°; hydrogen bond O5-H···O19 1.84 Å; hydrogen bond N22-H···O8 2.22 Å	0.000
2	C1-C2-C4-O5 26°; C2-C4-O5-H27 -171°; S6-C7-O8-C9 -50°; C7-O8-C9-C10 -142°; S6-C7-S17-O18 -52°; hydrogen bond O5-H···O18 1.88 Å	0.016
3	C1-C2-C4-O5 16°; C2-C4-O5-H27 -172°; S6-C7-O8-C9 -24°; C7-O8-C9-C10 -160°; S6-C7-S17-O18 -166°; hydrogen bond O5-H···O19 1.97 Å	0.058
4	C1-C2-C4-O5 -45°; C2-C4-O5-H27 -177°; S6-C7-O8-C9 150°; C7-O8-C9-C10 -153°; S6-C7-S17-O18 -51°; hydrogen bond O5-H···O18 1.81 Å	0.155
5	C1-C2-C4-O5 49°; C2-C4-O5-H27 -179°; S6-C7-O8-C9 -49°; C7-O8-C9-C10 95°; S6-C7-S17-O18 94°; hydrogen bond O5-H···O19 1.99 Å	0.158

CC(=O)Nc1cccc(OCCN)c1

conformer	shape	relative energy (eV)
1	C1-C2-N4-C5 179°; C2-N4-C5-C6 177°; C8-C9-O10-C11 -179°; C9-O10-C11-C12 177°; O10-C11-C12-N13 -62°	0.000
2	C1-C2-N4-C5 177°; C2-N4-C5-C6 4°; C8-C9-O10-C11 2°; C9-O10-C11-C12 178°; O10-C11-C12-N13 -65°	0.041
3	C1-C2-N4-C5 178°; C2-N4-C5-C6 2°; C8-C9-O10-C11 0°; C9-O10-C11-C12 -178°; O10-C11-C12-N13 62°	0.046
4	C1-C2-N4-C5 -176°; C2-N4-C5-C6 172°; C8-C9-O10-C11 -179°; C9-O10-C11-C12 80°; O10-C11-C12-N13 61°	0.048
5	C1-C2-N4-C5 176°; C2-N4-C5-C6 0°; C8-C9-O10-C11 178°; C9-O10-C11-C12 -177°; O10-C11-C12-N13 62°	0.062

C=C[C@@H]1CCN[C@@H](OC(F)(F)F)C1

conformer	shape	relative energy (eV)
1	C1-C2-C3-C4 -120°; N6-C7-O8-C9 -98°; C7-O8-C9-F10 177°; C2 on C3 equatorial; O8 on C7 axial	0.000
2	C1-C2-C3-C4 1°; N6-C7-O8-C9 -96°; C7-O8-C9-F10 56°; C2 on C3 equatorial; O8 on C7 axial	0.008
3	C1-C2-C3-C4 134°; N6-C7-O8-C9 -129°; C7-O8-C9-F10 62°; C2 on C3 axial; O8 on C7 equatorial	0.013
4	C1-C2-C3-C4 -117°; N6-C7-O8-C9 -99°; C7-O8-C9-F10 54°; C2 on C3 axial; O8 on C7 equatorial	0.024
5	C1-C2-C3-C4 133°; N6-C7-O8-C9 -103°; C7-O8-C9-F10 177°; C2 on C3 axial; O8 on C7 equatorial	0.055

C=C[C@@H]1CCN[C@H](OC(F)(F)F)C1

conformer	shape	relative energy (eV)
1	C1-C2-C3-C4 -117°; N6-C7-O8-C9 99°; C7-O8-C9-F10 -54°; C2 on C3 equatorial; O8 on C7 equatorial	0.000
2	C1-C2-C3-C4 -1°; N6-C7-O8-C9 99°; C7-O8-C9-F10 -55°; C2 on C3 equatorial; O8 on C7 equatorial	0.018
3	C1-C2-C3-C4 122°; N6-C7-O8-C9 126°; C7-O8-C9-F10 60°; C2 on C3 equatorial; O8 on C7 equatorial	0.026
4	C1-C2-C3-C4 -117°; N6-C7-O8-C9 100°; C7-O8-C9-F10 -56°; C2 on C3 equatorial; O8 on C7 equatorial	0.053